Bond strengths of CS(=O)(=O)c1cc(NCC#N)c2nnncc2n1 (calculated, isolated molecules, 298.15 K, from a machine-learned potential, ±0.7 kcal/mol)

| bond | radicals formed | bond dissociation enthalpy (kcal/mol) |
| --- | --- | --- |
| C-N | CS(=O)(=O)c1cc([NH])c2nnncc2n1 + [CH2]C#N | 71.7 |
| C-S | [CH3] + N#CCNc1cc([S](=O)=O)nc2cnnnc12 | 73.8 |
| C-S | C[S](=O)=O + N#CCNc1c[c]nc2cnnnc12 | 74.9 |
| C-H | CS(=O)(=O)c1cc(N[CH]C#N)c2nnncc2n1 + [H] | 83.9 |
| N-H | CS(=O)(=O)c1cc([N]CC#N)c2nnncc2n1 + [H] | 100.5 |
| C-H | [CH2]S(=O)(=O)c1cc(NCC#N)c2nnncc2n1 + [H] | 104.9 |
| C-C | [CH2]Nc1cc(S(C)(=O)=O)nc2cnnnc12 + [C]#N | 105.3 |
| C-H | CS(=O)(=O)c1cc(NCC#N)c2nnn[c]c2n1 + [H] | 107.3 |
| C-N | CS(=O)(=O)c1c[c]c2nnncc2n1 + N#CC[NH] | 111.8 |
| C-H | CS(=O)(=O)c1[c]c(NCC#N)c2nnncc2n1 + [H] | 116.4 |